Isomers, computed (gas phase, 298.15 K)

C16H14N2O3S3 (±0.3 kcal/mol)

isomer: relative enthalpy (kcal/mol)
- O=S(=O)(c1nncs1)c1ccc(/C=C/c2ccsc2)cc1CCO: 0.0
- O=S(=O)(c1nncs1)c1ccc(/C=C\c2ccsc2)cc1CCO: 1.0

C10H18N6O5S2 (±0.3 kcal/mol)

- CN[C@]1(CNc2nc[nH]n2)[C@@H]([C@H](O)OC)SS[C@@]1(CO)[N+](=O)[O-]: 0.9
- CN[C@]1(CNc2nc[nH]n2)[C@@H]([C@H](O)OC)SS[C@]1(CO)[N+](=O)[O-]: 0.8
- CN[C@]1(CNc2nc[nH]n2)[C@H]([C@H](O)OC)SS[C@]1(CO)[N+](=O)[O-]: 3.7
- CN[C@]1(CNc2nc[nH]n2)[C@H]([C@@H](O)OC)SS[C@]1(CO)[N+](=O)[O-]: 0.0

C5H9Br (±0.16 kcal/mol)

- CCC/C=C/Br: 0.5
- CCC/C=C\Br: 0.0